**Reaction thermochemistry, calculated (isolated molecules, 298.15 K, machine-learned potential, ±1.8 kJ/mol)**

{"reaction": "O=C=C[N+](=O)[O-] + 3 [H][H] (hydrogen) → NC=C=O + 2 O (water)", "delta_h_kj_per_mol": -433.7, "delta_g_kj_per_mol": -421.8}